Proton affinities, calculated (isolated molecules, 298.15 K, ±2 kJ/mol)

**CNc1cccc(C)n1**

ion formed: atom | proton affinity (kJ/mol)
- CNc1cccc(C)[nH+]1: N | 979.1
- C[NH2+]c1cccc(C)n1: N | 912.0

**CNc1cccc(F)c1C(=O)C(C(N)=O)C(N)=O**

- CNc1cccc(F)c1C(=O)C(C(N)=O)C(N)=[OH+]: O | 940.0
- C[NH2+]c1cccc(F)c1C(=O)C(C(N)=O)C(N)=O: N | 933.2
- CNc1cccc(F)c1C(=[OH+])C(C(N)=O)C(N)=O: O | 925.2

**CNc1cccc([Si](C)(C)CC(C)(C)C)n1**

- CNc1cccc([Si](C)(C)CC(C)(C)C)[nH+]1: N | 1002.3
- C[NH2+]c1cccc([Si](C)(C)CC(C)(C)C)n1: N | 918.4

**CNc1cccc2ncccc12**

- CNc1cccc2[nH+]cccc12: N | 976.2
- C[NH2+]c1cccc2ncccc12: N | 902.9

**CNc1ccccc1C**

- C[NH2+]c1ccccc1C: N | 918.0

**CNc1ccccc1CNc1cc(C(F)(F)NC)c(O)nn1**

- CNc1ccccc1CNc1cc(C(F)(F)NC)c(O)n[nH+]1: N | 1004.1
- CNC(F)(F)c1cc(NCc2ccccc2[NH2+]C)nnc1O: N | 1001.6
- CNc1ccccc1CNc1cc(C(F)(F)NC)c(O)[nH+]n1: N | 975.8
- CNc1ccccc1C[NH2+]c1cc(C(F)(F)NC)c(O)nn1: N | 931.2
- CNc1ccccc1CNc1cc(C(F)(F)[NH2+]C)c(O)nn1: N | 894.0